**Bond lengths and angles of C#C[C@@H](O[C@@]1(CN)CCCSC1)c1ccnc(NC)n1, calculated (isolated molecules, atoms numbered as in the SMILES, hydrogens last)**

bond: length (Å)
C1#C2: 1.205
C2-C3: 1.469
C3-O4: 1.418
O4-C5: 1.436
C5-C6: 1.543
C6-N7: 1.450
C5-C8: 1.529
C8-C9: 1.525
C9-C10: 1.520
C10-S11: 1.804
S11-C12: 1.801
C3-C13: 1.517
C13:C14: 1.388
C14:C15: 1.387
C15:N16: 1.331
N16:C17: 1.342
C17-N18: 1.351
N18-C19: 1.444
C17:N20: 1.345
C12-C5: 1.526
N20:C13: 1.328

angle: value (degrees)
C1-C2-C3: 178.8
C2-C3-O4: 112.2
C2-C3-C13: 112.3
O4-C3-C13: 106.3
C3-O4-C5: 117.6
O4-C5-C6: 111.2
O4-C5-C8: 112.5
O4-C5-C12: 104.2
C6-C5-C8: 108.7
C6-C5-C12: 108.7
C8-C5-C12: 111.4
C5-C6-N7: 117.4
C5-C8-C9: 115.3
C8-C9-C10: 112.3